Calculated reaction thermochemistry (isolated molecules, 298.15 K, ±2 to 5 kJ/mol)

reaction,ΔH (kJ/mol)
CC(=O)CC1NC(=O)C1c1ccc([N+](=O)[O-])cc1 + ClCl = O=C(CCl)CC1NC(=O)C1c1ccc([N+](=O)[O-])cc1 + Cl,-103.5
CC(=O)CC1NC(=O)C1c1ccc([N+](=O)[O-])cc1 + O = CC(O)(O)CC1NC(=O)C1c1ccc([N+](=O)[O-])cc1,-20.4
CC(=O)CC1NC(=O)C1c1ccc([N+](=O)[O-])cc1 + ClCl = CC(=O)C(Cl)C1NC(=O)C1c1ccc([N+](=O)[O-])cc1 + Cl,-113.8
CC(=O)CC1NC(=O)C1c1ccc([N+](=O)[O-])cc1 + C = CC(C)=O + CC1NC(=O)C1c1ccc([N+](=O)[O-])cc1,15.8
Cc1ocnc1S(=O)(=O)C1CCc2c1ncc1ccccc21 + ClCl = Cc1ocnc1S(=O)(=O)C1c2ncc3ccccc3c2CC1Cl + Cl,-119.7
Cc1ocnc1S(=O)(=O)C1CCc2c1ncc1ccccc21 + O[N+](=O)[O-] = Cc1ocnc1S(=O)(=O)C1CCc2c1ncc1cccc([N+](=O)[O-])c21 + O,-98.9
Cc1ocnc1S(=O)(=O)C1CCc2c1ncc1ccccc21 + O[N+](=O)[O-] = Cc1ocnc1S(=O)(=O)C1CCc2c1ncc1ccc([N+](=O)[O-])cc21 + O,-115.3
Cc1ocnc1S(=O)(=O)C1CCc2c1ncc1ccccc21 + ClCl = Cc1ocnc1S(=O)(=O)C1CCc2c1ncc1c(Cl)cccc21 + Cl,-119.2
CSc1cc(S(N)(=O)=O)n[nH]1 + OO = CS(=O)c1cc(S(N)(=O)=O)n[nH]1 + O,-205.6
CSc1cc(S(N)(=O)=O)n[nH]1 + ClCl = NS(=O)(=O)c1cc(SCCl)[nH]n1 + Cl,-113.0
CSc1cc(S(N)(=O)=O)n[nH]1 + O[N+](=O)[O-] = CSc1[nH]nc(S(N)(=O)=O)c1[N+](=O)[O-] + O,-98.2
CSc1cc(S(N)(=O)=O)n[nH]1 + ClCl = CSc1[nH]nc(S(N)(=O)=O)c1Cl + Cl,-103.1
C#CCCC(C=C)=NC + BrBr = C#CCCC(=NC)C(Br)CBr,-110.7
C#CCCC(C=C)=NC + [H][H] = C#CCCC(CC)=NC,-115.1
C#CCCC(C=C)=NC + Br = C#CCCC(CCBr)=NC,-63.1
C#CCCC(C=C)=NC + C = C#CCCC + C=CC=NC,13.1